Bond dissociation enthalpies of CC(CN)CC=O, calculated (isolated molecules, 298.15 K, some bonds left out, from a machine-learned potential, ±0.019 eV)

bond	radicals formed	bond dissociation enthalpy (eV)
N-H	CC(C[NH])CC=O + [H] (hydrogen atom)	4.348
C-H	C[C](CN)CC=O + [H] (hydrogen atom)	4.213
C-H	CC([CH]N)CC=O + [H] (hydrogen atom)	4.046
C-H	CC([CH]C=O)CN + [H] (hydrogen atom)	3.974
C-C	[CH3] (methyl radical) + NC[CH]CC=O	3.896
C-H	CC(CN)C[C]=O + [H] (hydrogen atom)	3.863
C-N	[CH2]C(C)CC=O + [NH2] (amino radical)	3.759
C-C	[CH2]C(C)CN + [CH]=O (formyl radical)	3.672
C-C	C[CH]CN + [CH2]C=O	3.588
C-C	C[CH]CC=O + [CH2]N	3.543